Bond lengths and angles, calculated (gas phase, atoms numbered as in the SMILES, hydrogens last)

FC(F)C/C=C\c1ccc(C(F)(F)F)cc1

bond	length (Å)
F1-C2	1.361
C2-F3	1.360
C2-C4	1.508
C4-C5	1.498
C5=C6	1.338
C6-C7	1.475
C7:C8	1.397
C8:C9	1.388
C9:C10	1.390
C10-C11	1.499
C11-F12	1.338
C11-F13	1.342
C11-F14	1.336
C10:C15	1.391
C15:C16	1.388
C16:C7	1.399

angle	value (degrees)
F1-C2-F3	106.8
F1-C2-C4	110.7
F3-C2-C4	110.4
C2-C4-C5	113.1
C4-C5-C6	126.4
C5-C6-C7	127.0
C6-C7-C8	119.2
C6-C7-C16	122.2
C8-C7-C16	118.6
C7-C8-C9	121.0
C8-C9-C10	119.6
C9-C10-C11	120.5
C9-C10-C15	120.3
C11-C10-C15	119.2

CN[C@H]1CSCc2nnncc21

bond	length (Å)
C1-N2	1.455
N2-C3	1.454
C3-C4	1.531
C4-S5	1.803
S5-C6	1.802
C6-C7	1.500
C7:N8	1.346
N8:N9	1.312
N9:N10	1.329
N10:C11	1.329
C11:C12	1.388
C12-C3	1.510
C12:C7	1.384

angle	value (degrees)
C1-N2-C3	114.3
N2-C3-C4	115.5
N2-C3-C12	107.5
C4-C3-C12	111.6
C3-C4-S5	111.2
C4-S5-C6	95.3
S5-C6-C7	112.8
C6-C7-N8	114.4
C6-C7-C12	124.4
N8-C7-C12	121.2
C7-N8-N9	120.9
N8-N9-N10	121.2
N9-N10-C11	119.0
N10-C11-C12	123.4